Computed conformers (isolated molecules, atoms numbered as in the SMILES, hydrogens last, ±0.1 kcal/mol)

**C[Si](C)(C)c1c(C(=O)O)ccnc1S**

{"conformer": "1", "shape": "C1-Si2-C5-C6 -146°; C5-C6-C7-O8 -38°; C6-C7-O9-H24 177°; N12-C13-S14-H27 -6°", "relative_energy_kcal_per_mol": 0.00}
{"conformer": "2", "shape": "C1-Si2-C5-C6 142°; C5-C6-C7-O8 -133°; C6-C7-O9-H24 178°; N12-C13-S14-H27 5°", "relative_energy_kcal_per_mol": 1.11}
{"conformer": "3", "shape": "C1-Si2-C5-C6 -17°; C5-C6-C7-O8 119°; C6-C7-O9-H24 0°; N12-C13-S14-H27 -5°", "relative_energy_kcal_per_mol": 4.51}

**C[Si](C)(C)c1c(/C(Cl)=N\O)nnc2nn(C#CO)nc12**

{"conformer": "1", "shape": "C1-Si2-C5-C6 -10°; C5-C6-C7-Cl8 109°; C7-N9-O10-H30 -174°", "relative_energy_kcal_per_mol": 0.00}
{"conformer": "2", "shape": "C1-Si2-C5-C6 -115°; C5-C6-C7-Cl8 -108°; C7-N9-O10-H30 176°", "relative_energy_kcal_per_mol": 0.02}

**C[Si](C)(C)c1c(C(N)=O)sc(/N=N/c2nocc2O)c1Cl**

{"conformer": "1", "shape": "C1-Si2-C5-C6 44°; C5-C6-C7-N8 -151°; C6-C7-N8-H31 178°; S10-C11-N12-N13 -2°; N12-N13-C14-N15 180°; hydrogen bond O19-H···N12 2.00 Å", "relative_energy_kcal_per_mol": 0.00}
{"conformer": "2", "shape": "C1-Si2-C5-C6 154°; C5-C6-C7-N8 -149°; C6-C7-N8-H31 20°; S10-C11-N12-N13 -168°; N12-N13-C14-N15 -179°; hydrogen bond O19-H···N12 2.01 Å", "relative_energy_kcal_per_mol": 6.54}
{"conformer": "3", "shape": "C1-Si2-C5-C6 -111°; C5-C6-C7-N8 -138°; C6-C7-N8-H31 178°; S10-C11-N12-N13 0°; N12-N13-C14-N15 8°", "relative_energy_kcal_per_mol": 7.43}
{"conformer": "4", "shape": "C1-Si2-C5-C6 142°; C5-C6-C7-N8 50°; C6-C7-N8-H31 172°; S10-C11-N12-N13 -177°; N12-N13-C14-N15 -180°; hydrogen bond O19-H···N12 2.01 Å", "relative_energy_kcal_per_mol": 8.79}

**C[Si](C)(C)c1c(/C=N\c2nnco2)nnc(O)c1OCC/C=N/O**

{"conformer": "1", "shape": "C1-Si2-C5-C6 12°; C5-C6-C7-N8 124°; C7-N8-C9-N10 -53°; N15-C16-O17-H36 2°; C16-C18-O19-C20 -37°", "relative_energy_kcal_per_mol": 0.00}
{"conformer": "2", "shape": "C1-Si2-C5-C6 -115°; C5-C6-C7-N8 104°; C7-N8-C9-N10 -51°; N15-C16-O17-H36 0°; C16-C18-O19-C20 60°", "relative_energy_kcal_per_mol": 0.56}
{"conformer": "3", "shape": "C1-Si2-C5-C6 -93°; C5-C6-C7-N8 -132°; C7-N8-C9-N10 54°; N15-C16-O17-H36 -1°; C16-C18-O19-C20 39°", "relative_energy_kcal_per_mol": 1.38}
{"conformer": "4", "shape": "C1-Si2-C5-C6 -120°; C5-C6-C7-N8 127°; C7-N8-C9-N10 -53°; N15-C16-O17-H36 1°; C16-C18-O19-C20 -42°", "relative_energy_kcal_per_mol": 1.48}

**C[Si](C)(C)c1c(/C=N\c2nnco2)nnc(O)c1OCC/C=N\O**

{"conformer": "1", "shape": "C1-Si2-C5-C6 3°; C5-C6-C7-N8 -97°; C7-N8-C9-N10 54°; N15-C16-O17-H36 1°; C16-C18-O19-C20 -43°; hydrogen bond O24-H···N11 1.95 Å", "relative_energy_kcal_per_mol": 0.00}
{"conformer": "2", "shape": "C1-Si2-C5-C6 -1°; C5-C6-C7-N8 -91°; C7-N8-C9-N10 51°; N15-C16-O17-H36 -2°; C16-C18-O19-C20 -49°", "relative_energy_kcal_per_mol": 4.62}
{"conformer": "3", "shape": "C1-Si2-C5-C6 -131°; C5-C6-C7-N8 -112°; C7-N8-C9-N10 50°; N15-C16-O17-H36 0°; C16-C18-O19-C20 -41°", "relative_energy_kcal_per_mol": 4.86}
{"conformer": "4", "shape": "C1-Si2-C5-C6 -104°; C5-C6-C7-N8 118°; C7-N8-C9-N10 -51°; N15-C16-O17-H36 2°; C16-C18-O19-C20 -51°", "relative_energy_kcal_per_mol": 5.12}

**C[Si](C)(C)c1c(C=O)[nH]c(CNc2[nH]cnc2Cl)c1F**

{"conformer": "1", "shape": "C1-Si2-C5-C6 0°; C5-C6-C7-O8 178°; N9-C10-C11-N12 43°; C10-C11-N12-C13 72°; C11-N12-C13-N14 -78°", "relative_energy_kcal_per_mol": 0.00}
{"conformer": "2", "shape": "C1-Si2-C5-C6 -3°; C5-C6-C7-O8 179°; N9-C10-C11-N12 -85°; C10-C11-N12-C13 -55°; C11-N12-C13-N14 -86°", "relative_energy_kcal_per_mol": 0.11}
{"conformer": "3", "shape": "C1-Si2-C5-C6 -178°; C5-C6-C7-O8 -178°; N9-C10-C11-N12 -41°; C10-C11-N12-C13 -73°; C11-N12-C13-N14 77°", "relative_energy_kcal_per_mol": 0.27}
{"conformer": "4", "shape": "C1-Si2-C5-C6 6°; C5-C6-C7-O8 -178°; N9-C10-C11-N12 88°; C10-C11-N12-C13 -61°; C11-N12-C13-N14 -91°", "relative_energy_kcal_per_mol": 0.59}